Computed heats of reaction (isolated molecules, 298.15 K, from a machine-learned potential, ±0.6 kcal/mol)

reaction,ΔH (kcal/mol),Gibbs energy of reaction (kcal/mol)
C#CC1CC(=O)N1 + chlorine (ClCl) ⇌ C#CC1(Cl)CC(=O)N1 + hydrogen chloride (Cl),-28.5,-27.8
NCC(S)C(=O)O + chlorine (ClCl) ⇌ NC(Cl)C(S)C(=O)O + hydrogen chloride (Cl),-32.7,-32.2